Reaction thermochemistry (calculated, isolated molecules, 298.15 K, ±0.6 kcal/mol)

reaction	ΔH (kcal/mol)
Cc1cnnc2ccccc12 + O[N+](=O)[O-] ⇌ Cc1cnnc2cccc([N+](=O)[O-])c12 + O	-22.3
Cc1cnnc2ccccc12 + ClCl ⇌ ClCc1cnnc2ccccc12 + Cl	-25.5
Cc1cnnc2ccccc12 + ClCl ⇌ Cc1cnnc2ccc(Cl)cc12 + Cl	-29.1
Cc1cnnc2ccccc12 + O[N+](=O)[O-] ⇌ Cc1cnnc2c([N+](=O)[O-])cccc12 + O	-22.0
C#CN1CC(CO)CC1=O + C ⇌ C#CN1CC(C)CC1=O + CO	5.8
C#CN1CC(CO)CC1=O ⇌ C#CN1CC(=C)CC1=O + O	9.0
C#CN1CC(CO)CC1=O ⇌ C#CN1CC(C=O)CC1=O + [H][H]	19.2
C#CN1CC(CO)CC1=O + ClCl ⇌ C#CN1CC(Cl)(CO)CC1=O + Cl	-31.2
C=CCCC(=O)N(C)C + C=CC=C ⇌ CN(C)C(=O)CCC1CC=CCC1	-39.3
C=CCCC(=O)N(C)C + Br ⇌ CC(Br)CCC(=O)N(C)C	-21.5
C=CCCC(=O)N(C)C + BrBr ⇌ CN(C)C(=O)CCC(Br)CBr	-31.1
C=CCCC(=O)N(C)C + [H][H] ⇌ CCCCC(=O)N(C)C	-30.0
O=C1NCC1CCO + ClCl ⇌ O=C1NCC1CC(O)Cl + Cl	-32.2
O=C1NCC1CCO + ClCl ⇌ O=C1NC(Cl)C1CCO + Cl	-30.9
O=C1NCC1CCO + C ⇌ CCC1CNC1=O + CO	8.5
O=C1NCC1CCO ⇌ C=CC1CNC1=O + O	12.0
CSCC(=O)CP(C)C + C#N ⇌ CSCC(O)(C#N)CP(C)C	-9.8
CSCC(=O)CP(C)C + OO ⇌ CP(C)CC(=O)CS(C)=O + O	-52.0
CSCC(=O)CP(C)C + NO ⇌ CSCC(CP(C)C)=NO + O	-11.4
CSCC(=O)CP(C)C + [H][H] ⇌ CSCC(O)CP(C)C	-13.2
COCc1ccc(F)cc1 + ClCl ⇌ COCc1ccc(F)cc1Cl + Cl	-29.4
COCc1ccc(F)cc1 + C ⇌ COC + Cc1ccc(F)cc1	4.5
COCc1ccc(F)cc1 + O[N+](=O)[O-] ⇌ COCc1ccc(F)c([N+](=O)[O-])c1 + O	-23.4
COCc1ccc(F)cc1 + ClCl ⇌ COCc1ccc(F)c(Cl)c1 + Cl	-26.7